Bond lengths and angles of CCc1ncc([C@H](O)C#N)nc1/N=C/c1ccncc1, computed (isolated molecules, atoms numbered as in the SMILES, hydrogens last)

{"bond": "C1-C2", "length_angstrom": 1.528}
{"bond": "C2-C3", "length_angstrom": 1.497}
{"bond": "C3:N4", "length_angstrom": 1.329}
{"bond": "N4:C5", "length_angstrom": 1.338}
{"bond": "C5:C6", "length_angstrom": 1.382}
{"bond": "C6-C7", "length_angstrom": 1.515}
{"bond": "C7-O8", "length_angstrom": 1.400}
{"bond": "C7-C9", "length_angstrom": 1.484}
{"bond": "C9#N10", "length_angstrom": 1.156}
{"bond": "C6:N11", "length_angstrom": 1.334}
{"bond": "N11:C12", "length_angstrom": 1.326}
{"bond": "C12-N13", "length_angstrom": 1.401}
{"bond": "N13=C14", "length_angstrom": 1.278}
{"bond": "C14-C15", "length_angstrom": 1.465}
{"bond": "C15:C16", "length_angstrom": 1.391}
{"bond": "C16:C17", "length_angstrom": 1.391}
{"bond": "C17:N18", "length_angstrom": 1.333}
{"bond": "N18:C19", "length_angstrom": 1.339}
{"bond": "C19:C20", "length_angstrom": 1.386}
{"bond": "C12:C3", "length_angstrom": 1.414}
{"bond": "C20:C15", "length_angstrom": 1.395}

{"angle": "C1-C2-C3", "value_degrees": 111.6}
{"angle": "C2-C3-N4", "value_degrees": 118.4}
{"angle": "C2-C3-C12", "value_degrees": 121.4}
{"angle": "N4-C3-C12", "value_degrees": 120.2}
{"angle": "C3-N4-C5", "value_degrees": 117.8}
{"angle": "N4-C5-C6", "value_degrees": 121.5}
{"angle": "C5-C6-C7", "value_degrees": 123.5}
{"angle": "C5-C6-N11", "value_degrees": 121.6}
{"angle": "C7-C6-N11", "value_degrees": 114.8}
{"angle": "C6-C7-O8", "value_degrees": 111.4}
{"angle": "C6-C7-C9", "value_degrees": 108.8}
{"angle": "O8-C7-C9", "value_degrees": 111.2}
{"angle": "C7-C9-N10", "value_degrees": 178.7}
{"angle": "C6-N11-C12", "value_degrees": 117.1}